# Calculated conformers (gas phase, atoms numbered as in the SMILES, hydrogens last, from a machine-learned potential, ±0.1 kcal/mol)

## O/N=C(\OC(F)(F)F)c1ccccc1/C=C/c1ccccc1

conformer: shape | ΔE (kcal/mol)
1: H23-O1-N2-C3 179°; N2-C3-O4-C5 106°; C3-O4-C5-F6 74°; N2-C3-C9-C10 141°; C13-C14-C15-C16 -31° | 0.00
2: H23-O1-N2-C3 -179°; N2-C3-O4-C5 -124°; C3-O4-C5-F6 164°; N2-C3-C9-C10 55°; C13-C14-C15-C16 28° | 0.01
3: H23-O1-N2-C3 -179°; N2-C3-O4-C5 -118°; C3-O4-C5-F6 168°; N2-C3-C9-C10 51°; C13-C14-C15-C16 31° | 0.05
4: H23-O1-N2-C3 -176°; N2-C3-O4-C5 65°; C3-O4-C5-F6 129°; N2-C3-C9-C10 -149°; C13-C14-C15-C16 32° | 0.96
5: H23-O1-N2-C3 -178°; N2-C3-O4-C5 52°; C3-O4-C5-F6 139°; N2-C3-C9-C10 47°; C13-C14-C15-C16 31° | 1.14

## O/N=C(\OC(F)(F)F)c1ccccc1/C=C\c1ccccc1

1: H23-O1-N2-C3 -179°; N2-C3-O4-C5 -109°; C3-O4-C5-F6 49°; N2-C3-C9-C10 47°; C13-C14-C15-C16 41° | 0.00
2: H23-O1-N2-C3 179°; N2-C3-O4-C5 -103°; C3-O4-C5-F6 -69°; N2-C3-C9-C10 -142°; C13-C14-C15-C16 -58° | 0.44
3: H23-O1-N2-C3 -180°; N2-C3-O4-C5 104°; C3-O4-C5-F6 71°; N2-C3-C9-C10 139°; C13-C14-C15-C16 55° | 0.44
4: H23-O1-N2-C3 -179°; N2-C3-O4-C5 66°; C3-O4-C5-F6 129°; N2-C3-C9-C10 -154°; C13-C14-C15-C16 47° | 0.82

## CC(=O)CC[P@@H]B(O)O

1: C1-C2-C4-C5 -171°; C2-C4-C5-P6 -172°; C4-C5-P6-B7 -169°; C5-P6-B7-O8 -26°; P6-B7-O8-H18 6° | 0.00
2: C1-C2-C4-C5 160°; C2-C4-C5-P6 -73°; C4-C5-P6-B7 -180°; C5-P6-B7-O8 -28°; P6-B7-O8-H18 4° | 2.11
3: C1-C2-C4-C5 98°; C2-C4-C5-P6 -177°; C4-C5-P6-B7 -168°; C5-P6-B7-O8 164°; P6-B7-O8-H18 -1° | 3.33
4: C1-C2-C4-C5 -47°; C2-C4-C5-P6 -58°; C4-C5-P6-B7 -164°; C5-P6-B7-O8 160°; P6-B7-O8-H18 -2° | 3.61

## N#Cc1n[nH]c(OCO)n1

1: N5-C6-O7-C8 -177°; C6-O7-C8-O9 -66°; O7-C8-O9-H14 76°; hydrogen bond O9-H···N10 2.23 Å | 0.00
2: N5-C6-O7-C8 167°; C6-O7-C8-O9 -78°; O7-C8-O9-H14 -72° | 3.60
3: N5-C6-O7-C8 -180°; C6-O7-C8-O9 180°; O7-C8-O9-H14 -73° | 4.01
4: N5-C6-O7-C8 26°; C6-O7-C8-O9 -67°; O7-C8-O9-H14 -71°; hydrogen bond N5-H···O9 2.22 Å | 4.72